# Bond lengths and angles of C[C@H]1COC[C@H]2CCC[C@]21C(=O)CC1CC1, calculated (gas phase, atoms numbered as in the SMILES, hydrogens last)

bond	length (Å)
C1-C2	1.523
C2-C3	1.522
C3-O4	1.414
O4-C5	1.414
C5-C6	1.522
C6-C7	1.530
C7-C8	1.545
C8-C9	1.543
C9-C10	1.534
C10-C11	1.529
C11=O12	1.213
C11-C13	1.522
C13-C14	1.507
C14-C15	1.499
C15-C16	1.507
C10-C2	1.542
C16-C14	1.502
C10-C6	1.547

angle	value (degrees)
C1-C2-C3	110.9
C1-C2-C10	112.5
C3-C2-C10	110.7
C2-C3-O4	112.1
C3-O4-C5	110.6
O4-C5-C6	112.1
C5-C6-C7	111.2
C5-C6-C10	110.3
C7-C6-C10	103.3
C6-C7-C8	105.4
C7-C8-C9	106.4
C8-C9-C10	105.7
C9-C10-C11	109.4
C9-C10-C2	114.7